## Computed proton affinities (isolated molecules, 298.15 K, ±0.02 eV)

### CC(=O)Oc1cccc2ccc(C(=O)O)cc12

ion formed	atom	proton affinity (eV)
CC(=O)Oc1cccc2ccc(C(O)=[OH+])cc12	O	8.740
CC(=[OH+])Oc1cccc2ccc(C(=O)O)cc12	O	8.700

### N=CCCN

ion formed	atom	proton affinity (eV)
N=CCC[NH3+]	N	9.980
NCCC=[NH2+]	N	9.952